# Isomers, computed (gas phase, 298.15 K)

## C13H16N2O3 (±0.012 eV)

| isomer | ΔH relative to the lowest isomer listed (eV) |
| --- | --- |
| C[C@@H]1CC[C@H]1Cc1ncc(C(=O)OCC=O)cn1 | 0.000 |
| C[C@@H]1CC[C@@H]1Cc1ncc(C(=O)OCC=O)cn1 | 0.079 |

## C9H9FS (±0.009 eV)

| isomer | ΔH relative to the lowest isomer listed (eV) |
| --- | --- |
| FC/C=C/c1cccc(S)c1 | 0.000 |
| FC/C=C\c1cccc(S)c1 | 0.068 |

## C17H23N3OS (±0.04 eV)

| isomer | ΔH relative to the lowest isomer listed (eV) |
| --- | --- |
| CO[C@@H]1CC[C@@H](N(C)c2cc3ccccc3c(CN)n2)SC1 | 0.000 |
| CCc1nnnc(SCCCO)c1CCCc1ccccc1 | 1.153 |
| CO[C@@H](c1ccnc2nccnc12)[C@H]1CCCC[C@@H](S)CC1 | 0.403 |

## C10H15N3S (±0.01 eV)

| isomer | ΔH relative to the lowest isomer listed (eV) |
| --- | --- |
| C1CN[C@@H]2CCCc3nsnc3[C@H]2C1 | 0.000 |
| C1Cc2nsnc2[C@@H]2CCCN[C@@H]2C1 | 0.024 |